# Bond dissociation enthalpies, computed (isolated molecules, 298.15 K, ±2 kJ/mol)

## O=Cc1ccnc(C2CC2)n1

bond: radicals formed, bond dissociation enthalpy (kJ/mol)
C-C: [CH]=O + [c]1ccnc(C2CC2)n1, 382.7
C-C: O=Cc1ccn[c]n1 + [CH]1CC1, 479.4
C-H: O=[C]c1ccnc(C2CC2)n1 + [H], 391.8
C-H: O=Cc1[c]cnc(C2CC2)n1 + [H], 488.3
C-H: O=Cc1c[c]nc(C2CC2)n1 + [H], 446.4
C-H: O=Cc1ccnc([C]2CC2)n1 + [H], 431.7
C-H: O=Cc1ccnc(C2[CH]C2)n1 + [H], 463.1

## CC(=O)NN1CCC(CN)CC1

C-C: [CH3] + NCC1CCN(N[C]=O)CC1, 365.2
C-N: C[C]=O + [NH]N1CCC(CN)CC1, 317.5
N-N: CC([NH])=O + NCC1CC[N]CC1, 304.1
C-C: CC(=O)NN1CC[CH]CC1 + [CH2]N, 342.9
C-N: [CH2]C1CCN(NC(C)=O)CC1 + [NH2], 358.7
C-H: [CH2]C(=O)NN1CCC(CN)CC1 + [H], 413.3
N-H: CC(=O)[N]N1CCC(CN)CC1 + [H], 355.2
C-H: CC(=O)NN1[CH]CC(CN)CC1 + [H], 396.2
C-H: CC(=O)NN1C[CH]C(CN)CC1 + [H], 420.0
C-H: CC(=O)NN1CC[C](CN)CC1 + [H], 413.2
C-H: CC(=O)NN1CCC([CH]N)CC1 + [H], 385.1
N-H: CC(=O)NN1CCC(C[NH])CC1 + [H], 414.7

## N#CC(Cc1ccncc1)C1CCC1

C-C: [C]#N + [CH](Cc1ccncc1)C1CCC1, 499.8
C-C: N#C[CH]C1CCC1 + [CH2]c1ccncc1, 293.1
C-C: [CH2]C(C#N)C1CCC1 + [c]1ccncc1, 435.3
C-C: N#C[CH]Cc1ccncc1 + [CH]1CCC1, 355.4
C-H: N#C[C](Cc1ccncc1)C1CCC1 + [H], 375.7
C-H: N#CC([CH]c1ccncc1)C1CCC1 + [H], 380.4
C-H: N#CC(Cc1[c]cncc1)C1CCC1 + [H], 472.7
C-H: N#CC(Cc1c[c]ncc1)C1CCC1 + [H], 449.6
C-H: N#CC(Cc1ccncc1)[C]1CCC1 + [H], 418.0
C-H: N#CC(Cc1ccncc1)C1[CH]CC1 + [H], 421.9
C-H: N#CC(Cc1ccncc1)C1C[CH]C1 + [H], 420.4

## O=C1CC([N+](=O)[O-])CN1[N+](=O)[O-]

C-H: O=C1[CH]C([N+](=O)[O-])CN1[N+](=O)[O-] + [H], 404.2
C-H: O=C1C[C]([N+](=O)[O-])CN1[N+](=O)[O-] + [H], 397.3
C-H: O=C1CC([N+](=O)[O-])[CH]N1[N+](=O)[O-] + [H], 394.5
C-N: O=C1C[CH]CN1[N+](=O)[O-] + O=[N+][O-], 236.1
N-N: O=C1CC([N+](=O)[O-])C[N]1 + O=[N+][O-], 185.8

## N#CCNS(=O)(=O)c1cccc(CN)c1

C-C: [C]#N + [CH2]NS(=O)(=O)c1cccc(CN)c1, 472.5
C-N: [CH2]C#N + [NH]S(=O)(=O)c1cccc(CN)c1, 334.9
N-S: N#CC[NH] + NCc1cccc([S](=O)=O)c1, 313.1
C-S: N#CCN[S](=O)=O + NCc1c[c]ccc1, 369.2
C-C: N#CCNS(=O)(=O)c1c[c]ccc1 + [CH2]N, 407.8
C-N: [CH2]c1cccc(S(=O)(=O)NCC#N)c1 + [NH2], 312.6
C-H: N#C[CH]NS(=O)(=O)c1cccc(CN)c1 + [H], 366.8
N-H: N#CC[N]S(=O)(=O)c1cccc(CN)c1 + [H], 444.0
C-H: N#CCNS(=O)(=O)c1[c]ccc(CN)c1 + [H], 482.2
C-H: N#CCNS(=O)(=O)c1c[c]cc(CN)c1 + [H], 473.5
C-H: N#CCNS(=O)(=O)c1cc[c]c(CN)c1 + [H], 472.9
C-H: N#CCNS(=O)(=O)c1cccc([CH]N)c1 + [H], 338.2
N-H: N#CCNS(=O)(=O)c1cccc(C[NH])c1 + [H], 424.2
C-H: N#CCNS(=O)(=O)c1[c]c(CN)ccc1 + [H], 477.9

## CC(C)CC(C)C(=O)NCC=O

C-C: [CH3] + C[CH]CC(C)C(=O)NCC=O, 369.8
C-C: C[CH]C + [CH2]C(C)C(=O)NCC=O, 371.3
C-C: [CH2]C(C)C + C[CH]C(=O)NCC=O, 346.5
C-C: CC(C)C[CH]C(=O)NCC=O + [CH3], 348.1
C-C: C[CH]CC(C)C + O=[C]NCC=O, 366.9
C-N: CC(C)CC(C)[C]=O + [NH]CC=O, 410.0
C-N: CC(C)CC(C)C([NH])=O + [CH2]C=O, 377.1
C-C: [CH2]NC(=O)C(C)CC(C)C + [CH]=O, 329.7
C-H: [CH2]C(C)CC(C)C(=O)NCC=O + [H], 423.9
C-H: C[C](C)CC(C)C(=O)NCC=O + [H], 404.8
C-H: CC(C)[CH]C(C)C(=O)NCC=O + [H], 421.1
C-H: C[C](CC(C)C)C(=O)NCC=O + [H], 382.5
C-H: [CH2]C(CC(C)C)C(=O)NCC=O + [H], 427.5
N-H: CC(C)CC(C)C(=O)[N]CC=O + [H], 462.7
C-H: CC(C)CC(C)C(=O)N[CH]C=O + [H], 334.1
C-H: CC(C)CC(C)C(=O)NC[C]=O + [H], 383.6

## COC(=O)C1CC(Cl)CCC1=O

C-O: [CH3] + [O]C(=O)C1CC(Cl)CCC1=O, 375.1
C-O: C[O] + O=[C]C1CC(Cl)CCC1=O, 425.3
C-C: CO[C]=O + O=C1[CH]CC(Cl)CC1, 353.0
C-Cl: COC(=O)C1C[CH]CCC1=O + [Cl], 359.0
C-H: [CH2]OC(=O)C1CC(Cl)CCC1=O + [H], 417.9
C-H: COC(=O)[C]1CC(Cl)CCC1=O + [H], 388.2
C-H: COC(=O)C1[CH]C(Cl)CCC1=O + [H], 414.0
C-H: COC(=O)C1C[C](Cl)CCC1=O + [H], 409.5
C-H: COC(=O)C1CC(Cl)[CH]CC1=O + [H], 411.0
C-H: COC(=O)C1CC(Cl)C[CH]C1=O + [H], 389.1